Tautomeric equilibria (calculated, isolated molecules, 298.15 K, ±3 kJ/mol)

tautomer A: tautomer B, ΔH (A to B) (kJ/mol), ΔG (A to B) (kJ/mol)
CN(C)c1cccc(S(=O)(=O)NC[N+](=O)[O-])c1: CN(C)c1cccc(S(=O)(=O)NC=[N+]([O-])O)c1, 53.0, 50.2
CNS(=O)(=O)c1cccc(C(C)=O)c1: C=C(O)c1cccc(S(=O)(=O)NC)c1, 49.2, 50.8